Electron affinities of radicals (computed, isolated molecules, 298.15 K, machine-learned potential, ±1.9 kJ/mol)

radical	anion	electron affinity (kJ/mol)
[C]#CCCCC(N)=O	[C-]#CCCCC(N)=O	332.3
C#CCC[CH]C(N)=O	C#CCC[CH-]C(N)=O	161.0
C#CCCCC([NH])=O	C#CCCCC([NH-])=O	286.4